## Geometry and vibrations, calculated (isolated molecules, Å, at the energy minimum)

### N#CCCCCCl, C5H8ClN

Vibrational wavenumbers, cm⁻¹: 42, 82, 144, 238, 251, 353, 377, 464, 585, 678, 759, 821, 874, 946, 973, 1041, 1069, 1127, 1173, 1196, 1259, 1310, 1338, 1358, 1397, 1407, 1480, 1487, 1497, 1508, 2295, 3041, 3064, 3069, 3091, 3100, 3112, 3119, 3156
Zero-point energy: 325 kJ/mol
Entropy at 298.15 K (vibrations below 60 cm^-1 counted as 60): 370.2 J/(mol K)
Rotational constants (GHz): 4.346, 1.060, 1.034

15
N#CCCCCCl C5H8ClN
C 0.393 -1.663 -1.231
H -1.859 -0.773 0.159
H 0.250 -0.920 1.370
H -1.125 -0.589 -2.166
C -0.391 -0.436 -1.377
C 1.054 0.972 0.897
Cl 0.557 2.630 0.436
H 0.278 0.357 -1.712
H -1.582 0.915 -0.239
H 1.646 1.069 1.800
C -1.086 -0.041 -0.072
C -0.142 0.069 1.120
H -0.703 0.423 1.985
H 1.695 0.611 0.097
N 1.015 -2.624 -1.068

### c1ccc([C@H]2CO[C@H](c3ccccc3)C2)cc1, C16H16O

Vibrational wavenumbers, cm⁻¹: 23, 31, 49, 79, 104, 152, 220, 236, 263, 334, 358, 368, 410, 412, 513, 535, 541, 603, 626, 626, 664, 711, 715, 749, 768, 769, 802, 849, 861, 864, 916, 934, 935, 948, 964, 970, 989, 993, 1005, 1008, 1018, 1018, 1048, 1049, 1063, 1087, 1097, 1108, 1127, 1171, 1173, 1188, 1193, 1205, 1209, 1232, 1246, 1249, 1309, 1319, 1323, 1348, 1351, 1361, 1385, 1390, 1401, 1486, 1487, 1490, 1531, 1533, 1534, 1630, 1634, 1654, 1654, 3012, 3018, 3052, 3076, 3098, 3123, 3166, 3166, 3176, 3180, 3186, 3190, 3195, 3200, 3207, 3207
Zero-point energy: 732 kJ/mol
Entropy at 298.15 K (vibrations below 60 cm^-1 counted as 60): 488.8 J/(mol K)
Rotational constants (GHz): 1.278, 0.229, 0.217

33
c1ccc([C@H]2CO[C@H](c3ccccc3)C2)cc1 C16H16O
H -4.329 -0.399 1.414
C 0.942 -0.386 -2.872
H 0.376 1.645 -0.208
C 0.256 0.528 1.692
C 1.786 -0.642 -3.946
C 2.370 -1.674 -1.431
C -1.208 0.876 1.818
H 1.552 -0.242 -4.923
C 3.211 -1.939 -2.507
C 0.349 -0.532 -0.444
C 0.569 -0.955 1.849
C -3.558 0.327 1.632
H 4.089 -2.554 -2.363
H -0.793 2.897 2.404
C -3.905 1.621 2.000
H -4.945 1.907 2.072
H 0.048 0.208 -3.016
H -0.081 -1.461 2.561
C -2.904 2.547 2.276
C 0.779 0.752 0.267
C -2.220 -0.045 1.542
C 2.925 -1.420 -3.765
H 1.868 0.816 0.274
H 2.581 -2.087 -0.454
H 3.580 -1.626 -4.600
H 0.822 1.121 2.412
H -1.963 -1.055 1.251
H -3.163 3.556 2.565
C -1.569 2.174 2.184
H 1.609 -1.090 2.160
C 1.232 -0.892 -1.606
O 0.376 -1.546 0.563
H -0.681 -0.428 -0.800

### CO[C@H]1CS[C@@]2(Cc3cccc(Br)c3N(C)C)S[C@@H]12, C14H18BrNOS2

Vibrational wavenumbers, cm⁻¹: 23, 32, 41, 70, 74, 87, 110, 153, 161, 163, 171, 198, 210, 217, 237, 243, 255, 274, 285, 320, 350, 374, 384, 399, 480, 498, 506, 531, 551, 572, 579, 596, 628, 686, 726, 764, 775, 777, 813, 868, 896, 923, 946, 957, 974, 990, 992, 1035, 1073, 1081, 1096, 1107, 1121, 1141, 1149, 1163, 1174, 1181, 1185, 1199, 1212, 1226, 1241, 1248, 1270, 1276, 1299, 1333, 1352, 1363, 1365, 1385, 1444, 1462, 1473, 1473, 1481, 1482, 1486, 1490, 1498, 1502, 1516, 1517, 1534, 1605, 1633, 2968, 2984, 2997, 3005, 3060, 3061, 3061, 3070, 3088, 3112, 3114, 3116, 3145, 3152, 3171, 3187, 3200, 3213
Zero-point energy: 780 kJ/mol
Entropy at 298.15 K (vibrations below 60 cm^-1 counted as 60): 609.6 J/(mol K)
Rotational constants (GHz): 0.428, 0.159, 0.151

37
CO[C@H]1CS[C@@]2(Cc3cccc(Br)c3N(C)C)S[C@@H]12 C14H18BrNOS2
C -1.248 -0.117 1.296
S 0.369 2.241 -1.927
H 1.343 -2.165 0.999
C 0.249 1.877 0.932
O 1.981 -0.465 -3.192
H -0.161 -2.941 1.522
H 4.120 0.449 -1.623
C 2.017 -0.079 -1.842
C 0.256 -2.060 1.026
S 2.826 1.787 -0.117
N -0.069 -0.808 1.686
Br -2.863 -2.426 1.892
H 3.121 1.630 -2.505
H 0.839 1.484 1.760
H -4.615 -0.407 0.835
H -0.112 -2.045 0.002
H -4.333 1.953 0.123
C -1.110 1.234 0.917
H 2.203 -0.958 -1.207
H 0.143 2.952 1.074
C 3.146 0.929 -1.674
H 0.023 0.158 3.536
C -3.479 1.382 0.455
H -0.119 -0.050 -1.148
H -2.084 2.994 0.204
C -2.537 -0.664 1.275
H 1.141 -2.320 -2.794
H -0.004 -1.063 -3.326
C 0.168 -0.838 3.119
C 1.009 -1.455 -3.452
C 1.048 1.636 -0.338
H 1.142 -1.767 -4.483
C -2.219 1.965 0.505
H 1.199 -1.140 3.300
C 0.750 0.572 -1.320
H -0.497 -1.534 3.645
C -3.642 0.061 0.844

### C=CCC/C(=N\O)c1ccncc1, C10H12N2O

Vibrational wavenumbers, cm⁻¹: 30, 42, 73, 104, 118, 162, 197, 276, 298, 344, 386, 394, 409, 435, 461, 529, 630, 655, 669, 679, 756, 777, 819, 843, 888, 938, 946, 965, 984, 1007, 1008, 1009, 1027, 1041, 1077, 1092, 1113, 1146, 1230, 1244, 1256, 1280, 1312, 1323, 1326, 1358, 1376, 1418, 1440, 1460, 1493, 1507, 1535, 1595, 1644, 1678, 1694, 3041, 3073, 3085, 3124, 3139, 3148, 3174, 3178, 3206, 3221, 3235, 3841
Zero-point energy: 538 kJ/mol
Entropy at 298.15 K (vibrations below 60 cm^-1 counted as 60): 462.5 J/(mol K)
Rotational constants (GHz): 1.178, 0.492, 0.356

25
C=CCC/C(=N\O)c1ccncc1 C10H12N2O
H -0.992 -0.341 1.232
C 3.739 0.913 0.543
C 2.490 1.469 0.326
H -2.070 -3.157 -0.915
C 0.005 1.173 0.112
H -2.007 1.010 0.746
C -2.934 -2.589 -0.595
H -0.877 -1.084 -1.178
O -1.366 2.756 -0.626
C 2.875 -1.170 0.800
H -1.901 0.279 -1.609
H 0.758 -1.416 0.629
H -1.245 3.632 -0.999
C 1.365 0.642 0.351
N -0.047 2.346 -0.409
N 3.953 -0.387 0.779
C 1.577 -0.712 0.599
C -1.209 0.348 0.417
H -3.830 -3.142 -0.354
H -3.772 -0.718 -0.186
C -1.679 -0.438 -0.817
H 3.053 -2.221 0.989
H 4.620 1.542 0.532
H 2.382 2.527 0.142
C -2.890 -1.261 -0.511

### C[C@H]1[C@H](Cc2nsc(C#N)n2)C[C@@](Cl)(CO)C[C@@]1(Cl)S(N)(=O)=O, C12H16Cl2N4O3S2

Vibrational wavenumbers, cm⁻¹: 18, 34, 41, 68, 82, 88, 101, 119, 125, 150, 168, 177, 191, 203, 223, 245, 254, 271, 277, 297, 300, 326, 337, 357, 378, 382, 401, 412, 422, 426, 456, 478, 486, 500, 516, 530, 545, 557, 588, 595, 603, 634, 670, 713, 742, 752, 792, 830, 854, 874, 905, 914, 922, 950, 967, 983, 1025, 1048, 1066, 1082, 1091, 1103, 1113, 1151, 1154, 1168, 1187, 1197, 1205, 1227, 1238, 1275, 1277, 1317, 1339, 1345, 1364, 1375, 1381, 1392, 1403, 1406, 1414, 1416, 1428, 1452, 1466, 1488, 1492, 1505, 1515, 1522, 1531, 1599, 2287, 3021, 3034, 3035, 3042, 3074, 3082, 3092, 3096, 3101, 3117, 3130, 3141, 3148, 3548, 3667, 3808
Zero-point energy: 768 kJ/mol
Entropy at 298.15 K (vibrations below 60 cm^-1 counted as 60): 657.5 J/(mol K)
Rotational constants (GHz): 0.308, 0.145, 0.128

39
C[C@H]1[C@H](Cc2nsc(C#N)n2)C[C@@](Cl)(CO)C[C@@]1(Cl)S(N)(=O)=O C12H16Cl2N4O3S2
H -2.324 1.582 3.040
C 0.760 1.026 0.062
Cl 0.157 -2.049 -1.337
C -0.678 0.552 0.346
N -2.092 0.749 3.559
H 1.855 2.345 -1.234
H -2.841 0.074 3.612
C 2.360 -2.530 0.092
H 1.175 -1.290 2.123
N 1.221 0.947 -3.274
C 0.358 1.438 -2.401
H 3.008 -2.273 0.930
H 0.224 2.911 -0.890
S -0.665 0.088 3.163
O 1.940 -3.853 0.310
N -3.361 0.241 -5.007
C -0.723 -0.541 1.439
S 0.391 0.314 -4.532
C 0.821 2.028 -1.110
H 0.085 -2.546 1.590
H 2.616 -0.005 0.455
H 1.377 -4.104 -0.428
H -1.762 2.283 -0.327
C 1.754 -0.128 -0.207
H -2.612 1.363 0.886
H 2.132 -0.086 -1.228
H 1.094 1.570 0.945
C 1.213 -1.522 0.055
O 0.301 1.140 3.148
H -1.046 0.037 -0.540
C -1.110 0.744 -3.841
C 0.440 -1.548 1.356
C -2.367 0.477 -4.463
H -1.235 2.400 1.354
N -0.977 1.350 -2.686
O -0.512 -1.054 3.999
H 2.936 -2.433 -0.833
C -1.626 1.722 0.594
Cl -2.285 -1.418 1.282